Bond strengths, computed (gas phase, 298.15 K, some bonds left out, ±2 kJ/mol)

**CCC1C=CC(Cc2ccccc2)C=C1**

bond: radicals formed | bond dissociation enthalpy (kJ/mol)
C-C: [CH3] (methyl radical) + [CH2]C1C=CC(Cc2ccccc2)C=C1 | 378
C-C: [CH2]C (ethyl radical) + [CH]1C=CC(Cc2ccccc2)C=C1 | 272
C-C: CCC1C=C[CH]C=C1 + [CH2]c1ccccc1 (benzyl radical) | 226
C-C: [CH2]C1C=CC(CC)C=C1 + [c]1ccccc1 (phenyl radical) | 438
C-H: [CH2]CC1C=CC(Cc2ccccc2)C=C1 + [H] (hydrogen atom) | 424
C-H: C[CH]C1C=CC(Cc2ccccc2)C=C1 + [H] (hydrogen atom) | 415
C-H: CC[C]1C=CC(Cc2ccccc2)C=C1 + [H] (hydrogen atom) | 313
C-H: CCC1[C]=CC(Cc2ccccc2)C=C1 + [H] (hydrogen atom) | 457
C-H: CCC1C=[C]C(Cc2ccccc2)C=C1 + [H] (hydrogen atom) | 458
C-H: CCC1C=C[C](Cc2ccccc2)C=C1 + [H] (hydrogen atom) | 317
C-H: CCC1C=CC([CH]c2ccccc2)C=C1 + [H] (hydrogen atom) | 377
C-H: CCC1C=CC(Cc2[c]cccc2)C=C1 + [H] (hydrogen atom) | 470
C-H: CCC1C=CC(Cc2c[c]ccc2)C=C1 + [H] (hydrogen atom) | 470
C-H: CCC1C=CC(Cc2cc[c]cc2)C=C1 + [H] (hydrogen atom) | 472

**CCC1C=CC(c2ccc([N+](=O)[O-])cc2)C=C1**

C-C: [CH3] (methyl radical) + [CH2]C1C=CC(c2ccc([N+](=O)[O-])cc2)C=C1 | 380
C-C: [CH2]C (ethyl radical) + O=[N+]([O-])c1ccc(C2C=C[CH]C=C2)cc1 | 272
C-C: CCC1C=C[CH]C=C1 + O=[N+]([O-])c1cc[c]cc1 | 334
C-H: [CH2]CC1C=CC(c2ccc([N+](=O)[O-])cc2)C=C1 + [H] (hydrogen atom) | 425
C-H: C[CH]C1C=CC(c2ccc([N+](=O)[O-])cc2)C=C1 + [H] (hydrogen atom) | 417
C-H: CC[C]1C=CC(c2ccc([N+](=O)[O-])cc2)C=C1 + [H] (hydrogen atom) | 314
C-H: CCC1[C]=CC(c2ccc([N+](=O)[O-])cc2)C=C1 + [H] (hydrogen atom) | 459
C-H: CCC1C=[C]C(c2ccc([N+](=O)[O-])cc2)C=C1 + [H] (hydrogen atom) | 462
C-H: CCC1C=C[C](c2ccc([N+](=O)[O-])cc2)C=C1 + [H] (hydrogen atom) | 293
C-H: CCC1C=CC(c2[c]cc([N+](=O)[O-])cc2)C=C1 + [H] (hydrogen atom) | 474
C-H: CCC1C=CC(c2c[c]c([N+](=O)[O-])cc2)C=C1 + [H] (hydrogen atom) | 482

**CCC1C=CCC=C1**

C-C: [CH3] (methyl radical) + [CH2]C1C=CCC=C1 | 378
C-C: [CH2]C (ethyl radical) + [CH]1C=CCC=C1 | 268
C-H: [CH2]CC1C=CCC=C1 + [H] (hydrogen atom) | 424
C-H: C[CH]C1C=CCC=C1 + [H] (hydrogen atom) | 415
C-H: CC[C]1C=CCC=C1 + [H] (hydrogen atom) | 312
C-H: CCC1[C]=CCC=C1 + [H] (hydrogen atom) | 459
C-H: CCC1C=[C]CC=C1 + [H] (hydrogen atom) | 459
C-H: CCC1C=C[CH]C=C1 + [H] (hydrogen atom) | 317

**CN(C)C1C=CC(C2CC2)C=C1**

C-N: [CH3] (methyl radical) + C[N]C1C=CC(C2CC2)C=C1 | 333
C-N: C[N]C + [CH]1C=CC(C2CC2)C=C1 | 230
C-C: CN(C)C1C=C[CH]C=C1 + [CH]1CC1 | 312
C-H: [CH2]N(C)C1C=CC(C2CC2)C=C1 + [H] (hydrogen atom) | 381
C-H: CN(C)[C]1C=CC(C2CC2)C=C1 + [H] (hydrogen atom) | 303
C-H: CN(C)C1[C]=CC(C2CC2)C=C1 + [H] (hydrogen atom) | 455
C-H: CN(C)C1C=[C]C(C2CC2)C=C1 + [H] (hydrogen atom) | 456
C-H: CN(C)C1C=C[C](C2CC2)C=C1 + [H] (hydrogen atom) | 307
C-H: CN(C)C1C=CC([C]2CC2)C=C1 + [H] (hydrogen atom) | 448
C-H: CN(C)C1C=CC(C2[CH]C2)C=C1 + [H] (hydrogen atom) | 455